Bond dissociation enthalpies, computed (isolated molecules, 298.15 K, machine-learned potential, ±1.8 kJ/mol)

**OC=CC1CO1**

{"bond": "C-O", "radicals_formed": "[OH] + [CH]=CC1CO1", "bond_dissociation_enthalpy_kj_per_mol": 474.3}
{"bond": "C-C", "radicals_formed": "[CH]=CO + [CH]1CO1", "bond_dissociation_enthalpy_kj_per_mol": 468.7}
{"bond": "O-H", "radicals_formed": "[O]C=CC1CO1 + [H]", "bond_dissociation_enthalpy_kj_per_mol": 361.3}
{"bond": "C-H", "radicals_formed": "O[C]=CC1CO1 + [H]", "bond_dissociation_enthalpy_kj_per_mol": 465.5}
{"bond": "C-H", "radicals_formed": "OC=[C]C1CO1 + [H]", "bond_dissociation_enthalpy_kj_per_mol": 474.7}
{"bond": "C-H", "radicals_formed": "OC=C[C]1CO1 + [H]", "bond_dissociation_enthalpy_kj_per_mol": 400.0}
{"bond": "C-H", "radicals_formed": "OC=CC1[CH]O1 + [H]", "bond_dissociation_enthalpy_kj_per_mol": 438.3}

**OC=CCCO**

{"bond": "C-O", "radicals_formed": "[OH] + [CH]=CCCO", "bond_dissociation_enthalpy_kj_per_mol": 466.1}
{"bond": "C-C", "radicals_formed": "[CH]=CO + [CH2]CO", "bond_dissociation_enthalpy_kj_per_mol": 439.9}
{"bond": "C-C", "radicals_formed": "[CH2]C=CO + [CH2]O", "bond_dissociation_enthalpy_kj_per_mol": 307.3}
{"bond": "C-O", "radicals_formed": "[CH2]CC=CO + [OH]", "bond_dissociation_enthalpy_kj_per_mol": 405.7}
{"bond": "O-H", "radicals_formed": "[O]C=CCCO + [H]", "bond_dissociation_enthalpy_kj_per_mol": 350.7}
{"bond": "C-H", "radicals_formed": "O[C]=CCCO + [H]", "bond_dissociation_enthalpy_kj_per_mol": 458.7}
{"bond": "C-H", "radicals_formed": "OC=[C]CCO + [H]", "bond_dissociation_enthalpy_kj_per_mol": 464.7}
{"bond": "C-H", "radicals_formed": "OC=C[CH]CO + [H]", "bond_dissociation_enthalpy_kj_per_mol": 349.9}
{"bond": "C-H", "radicals_formed": "O[CH]CC=CO + [H]", "bond_dissociation_enthalpy_kj_per_mol": 402.8}
{"bond": "O-H", "radicals_formed": "[O]CCC=CO + [H]", "bond_dissociation_enthalpy_kj_per_mol": 442.3}

**OC=CCF**

{"bond": "C-O", "radicals_formed": "[OH] + [CH]=CCF", "bond_dissociation_enthalpy_kj_per_mol": 463.4}
{"bond": "C-C", "radicals_formed": "[CH]=CO + [CH2]F", "bond_dissociation_enthalpy_kj_per_mol": 436.3}
{"bond": "C-F", "radicals_formed": "[CH2]C=CO + [F]", "bond_dissociation_enthalpy_kj_per_mol": 404.8}
{"bond": "O-H", "radicals_formed": "[O]C=CCF + [H]", "bond_dissociation_enthalpy_kj_per_mol": 354.7}
{"bond": "C-H", "radicals_formed": "O[C]=CCF + [H]", "bond_dissociation_enthalpy_kj_per_mol": 460.3}
{"bond": "C-H", "radicals_formed": "OC=[C]CF + [H]", "bond_dissociation_enthalpy_kj_per_mol": 469.3}
{"bond": "C-H", "radicals_formed": "OC=C[CH]F + [H]", "bond_dissociation_enthalpy_kj_per_mol": 350.3}

**OC=CCO**

{"bond": "C-O", "radicals_formed": "[OH] + [CH]=CCO", "bond_dissociation_enthalpy_kj_per_mol": 467.5}
{"bond": "C-C", "radicals_formed": "[CH]=CO + [CH2]O", "bond_dissociation_enthalpy_kj_per_mol": 423.0}
{"bond": "C-O", "radicals_formed": "[CH2]C=CO + [OH]", "bond_dissociation_enthalpy_kj_per_mol": 335.3}
{"bond": "O-H", "radicals_formed": "[O]C=CCO + [H]", "bond_dissociation_enthalpy_kj_per_mol": 360.7}
{"bond": "C-H", "radicals_formed": "O[C]=CCO + [H]", "bond_dissociation_enthalpy_kj_per_mol": 464.6}
{"bond": "C-H", "radicals_formed": "OC=[C]CO + [H]", "bond_dissociation_enthalpy_kj_per_mol": 474.0}
{"bond": "C-H", "radicals_formed": "O[CH]C=CO + [H]", "bond_dissociation_enthalpy_kj_per_mol": 337.9}
{"bond": "O-H", "radicals_formed": "[O]CC=CO + [H]", "bond_dissociation_enthalpy_kj_per_mol": 434.6}

**OC=Cc1cccs1**

{"bond": "C-O", "radicals_formed": "[OH] + [CH]=Cc1cccs1", "bond_dissociation_enthalpy_kj_per_mol": 460.0}
{"bond": "C-C", "radicals_formed": "[CH]=CO + [c]1cccs1", "bond_dissociation_enthalpy_kj_per_mol": 517.2}
{"bond": "O-H", "radicals_formed": "[O]C=Cc1cccs1 + [H]", "bond_dissociation_enthalpy_kj_per_mol": 306.4}
{"bond": "C-H", "radicals_formed": "O[C]=Cc1cccs1 + [H]", "bond_dissociation_enthalpy_kj_per_mol": 460.5}
{"bond": "C-H", "radicals_formed": "OC=[C]c1cccs1 + [H]", "bond_dissociation_enthalpy_kj_per_mol": 433.5}
{"bond": "C-H", "radicals_formed": "OC=Cc1[c]ccs1 + [H]", "bond_dissociation_enthalpy_kj_per_mol": 472.3}
{"bond": "C-H", "radicals_formed": "OC=Cc1c[c]cs1 + [H]", "bond_dissociation_enthalpy_kj_per_mol": 482.9}
{"bond": "C-H", "radicals_formed": "OC=Cc1cc[c]s1 + [H]", "bond_dissociation_enthalpy_kj_per_mol": 491.9}

**OCC=CC(F)(F)F**

{"bond": "C-O", "radicals_formed": "[OH] + [CH2]C=CC(F)(F)F", "bond_dissociation_enthalpy_kj_per_mol": 333.9}
{"bond": "C-C", "radicals_formed": "[CH2]O + [CH]=CC(F)(F)F", "bond_dissociation_enthalpy_kj_per_mol": 417.8}
{"bond": "C-C", "radicals_formed": "[CH]=CCO + F[C](F)F", "bond_dissociation_enthalpy_kj_per_mol": 460.2}
{"bond": "C-F", "radicals_formed": "OCC=C[C](F)F + [F]", "bond_dissociation_enthalpy_kj_per_mol": 488.2}
{"bond": "O-H", "radicals_formed": "[O]CC=CC(F)(F)F + [H]", "bond_dissociation_enthalpy_kj_per_mol": 442.3}
{"bond": "C-H", "radicals_formed": "O[CH]C=CC(F)(F)F + [H]", "bond_dissociation_enthalpy_kj_per_mol": 333.9}
{"bond": "C-H", "radicals_formed": "OC[C]=CC(F)(F)F + [H]", "bond_dissociation_enthalpy_kj_per_mol": 464.9}
{"bond": "C-H", "radicals_formed": "OCC=[C]C(F)(F)F + [H]", "bond_dissociation_enthalpy_kj_per_mol": 479.1}